Bond strengths (calculated, gas phase, 298.15 K, from a machine-learned potential, ±1.9 kJ/mol)

**Cc1ccccc1O**

| bond | radicals formed | bond dissociation enthalpy (kJ/mol) |
| --- | --- | --- |
| C-H | Cc1c[c]ccc1O + hydrogen atom, [H] | 474.8 |
| C-H | Cc1ccc[c]c1O + hydrogen atom, [H] | 473.1 |
| C-H | Cc1cc[c]cc1O + hydrogen atom, [H] | 472.3 |
| C-H | Cc1[c]cccc1O + hydrogen atom, [H] | 471.1 |
| C-O | Cc1[c]cccc1 + hydroxyl radical, [OH] | 467.6 |
| C-C | methyl radical, [CH3] + Oc1[c]cccc1 | 436.2 |
| C-H | [CH2]c1ccccc1O + hydrogen atom, [H] | 376.7 |
| O-H | Cc1ccccc1[O] + hydrogen atom, [H] | 359.1 |

**C#CCNOC(C)=O**

| bond | radicals formed | bond dissociation enthalpy (kJ/mol) |
| --- | --- | --- |
| C-H | [C]#CCNOC(C)=O + hydrogen atom, [H] | 557.2 |
| C-C | [C]#C + [CH2]NOC(C)=O | 499.9 |
| C-H | C#CCNOC([CH2])=O + hydrogen atom, [H] | 417.4 |
| C-C | C#CCNO[C]=O + methyl radical, [CH3] | 397.3 |
| N-H | C#CC[N]OC(C)=O + hydrogen atom, [H] | 374.5 |
| C-H | C#C[CH]NOC(C)=O + hydrogen atom, [H] | 360.9 |
| C-O | C#CCN[O] + acetyl radical, C[C]=O | 292.4 |
| C-N | C#C[CH2] + CC(=O)O[NH] | 261.4 |
| N-O | C#CC[NH] + CC([O])=O | 240.2 |

**O=CCC(O)CC=O**

| bond | radicals formed | bond dissociation enthalpy (kJ/mol) |
| --- | --- | --- |
| O-H | [O]C(CC=O)CC=O + hydrogen atom, [H] | 455.0 |
| C-O | O=CC[CH]CC=O + hydroxyl radical, [OH] | 407.5 |
| C-H | O=CC[C](O)CC=O + hydrogen atom, [H] | 393.6 |
| C-H | O=C[CH]C(O)CC=O + hydrogen atom, [H] | 384.7 |
| C-H | O=[C]CC(O)CC=O + hydrogen atom, [H] | 375.6 |
| C-C | formyl radical, [CH]=O + [CH2]C(O)CC=O | 355.2 |
| C-C | [CH2]C=O + O=CC[CH]O | 335.7 |

**NC1COC(CO)C1**

| bond | radicals formed | bond dissociation enthalpy (kJ/mol) |
| --- | --- | --- |
| O-H | NC1COC(C[O])C1 + hydrogen atom, [H] | 451.3 |
| N-H | [NH]C1COC(CO)C1 + hydrogen atom, [H] | 424.8 |
| C-H | NC1[CH]C(CO)OC1 + hydrogen atom, [H] | 419.9 |
| C-O | [CH2]C1CC(N)CO1 + hydroxyl radical, [OH] | 411.2 |
| C-H | NC1[CH]OC(CO)C1 + hydrogen atom, [H] | 398.4 |
| C-H | NC1CO[C](CO)C1 + hydrogen atom, [H] | 393.4 |
| C-H | N[C]1COC(CO)C1 + hydrogen atom, [H] | 391.4 |
| C-H | NC1COC([CH]O)C1 + hydrogen atom, [H] | 388.5 |
| C-N | amino radical, [NH2] + OCC1C[CH]CO1 | 360.7 |
| C-C | NC1C[CH]OC1 + [CH2]O | 357.6 |

**CCN=CCC#N**

| bond | radicals formed | bond dissociation enthalpy (kJ/mol) |
| --- | --- | --- |
| C-C | [CH2]C=NCC + [C]#N | 452.7 |
| C-H | [CH2]CN=CCC#N + hydrogen atom, [H] | 428.4 |
| C-H | CCN=[C]CC#N + hydrogen atom, [H] | 412.7 |
| C-H | C[CH]N=CCC#N + hydrogen atom, [H] | 358.1 |
| C-H | CCN=C[CH]C#N + hydrogen atom, [H] | 353.8 |
| C-C | [CH]=NCC + [CH2]C#N | 342.4 |
| C-C | methyl radical, [CH3] + [CH2]N=CCC#N | 330.3 |
| C-N | ethyl radical, [CH2]C + [N]=CCC#N | 324.1 |

**COC(=O)CC(F)CO**

| bond | radicals formed | bond dissociation enthalpy (kJ/mol) |
| --- | --- | --- |
| C-F | COC(=O)C[CH]CO + fluorine atom, [F] | 476.2 |
| O-H | COC(=O)CC(F)C[O] + hydrogen atom, [H] | 446.1 |
| C-O | methoxy radical, C[O] + O=[C]CC(F)CO | 423.3 |
| C-H | [CH2]OC(=O)CC(F)CO + hydrogen atom, [H] | 417.2 |
| C-H | COC(=O)C[C](F)CO + hydrogen atom, [H] | 414.7 |
| C-H | COC(=O)[CH]C(F)CO + hydrogen atom, [H] | 403.8 |
| C-O | [CH2]C(F)CC(=O)OC + hydroxyl radical, [OH] | 402.7 |
| C-H | COC(=O)CC(F)[CH]O + hydrogen atom, [H] | 400.8 |
| C-C | CO[C]=O + [CH2]C(F)CO | 394.8 |
| C-C | COC(=O)C[CH]F + [CH2]O | 378.4 |
| C-O | methyl radical, [CH3] + [O]C(=O)CC(F)CO | 373.6 |
| C-C | [CH2]C(=O)OC + OC[CH]F | 372.7 |

**C=CC=NCC(=O)O**

| bond | radicals formed | bond dissociation enthalpy (kJ/mol) |
| --- | --- | --- |
| C-H | [CH]=CC=NCC(=O)O + hydrogen atom, [H] | 470.6 |
| C-H | C=[C]C=NCC(=O)O + hydrogen atom, [H] | 468.2 |
| O-H | C=CC=NCC([O])=O + hydrogen atom, [H] | 464.9 |
| C-O | C=CC=NC[C]=O + hydroxyl radical, [OH] | 460.2 |
| C-C | vinyl radical, [CH]=C + [CH]=NCC(=O)O | 444.2 |
| C-H | C=C[C]=NCC(=O)O + hydrogen atom, [H] | 418.3 |
| C-H | C=CC=N[CH]C(=O)O + hydrogen atom, [H] | 331.3 |
| C-C | [CH2]N=CC=C + O=[C]O | 310.7 |
| C-N | C=CC=[N] + [CH2]C(=O)O | 299.4 |

**CC(C)COCC=O**

| bond | radicals formed | bond dissociation enthalpy (kJ/mol) |
| --- | --- | --- |
| C-H | [CH2]C(C)COCC=O + hydrogen atom, [H] | 426.7 |
| C-H | C[C](C)COCC=O + hydrogen atom, [H] | 409.3 |
| C-H | CC(C)[CH]OCC=O + hydrogen atom, [H] | 399.9 |
| C-C | methyl radical, [CH3] + C[CH]COCC=O | 375.4 |
| C-H | CC(C)COC[C]=O + hydrogen atom, [H] | 371.5 |
| C-O | [CH2]C(C)C + [O]CC=O | 363.4 |
| C-C | isopropyl radical, C[CH]C + [CH2]OCC=O | 359.9 |
| C-H | CC(C)CO[CH]C=O + hydrogen atom, [H] | 345.7 |
| C-C | [CH2]OCC(C)C + formyl radical, [CH]=O | 328.1 |
| C-O | CC(C)C[O] + [CH2]C=O | 320.8 |